## Reaction enthalpies from bond strengths (calculated, isolated molecules, 298.15 K, bond dissociation enthalpies in kJ/mol, machine-learned potential, ±3 kJ/mol)

C#CC1CCC(C#C)C(C=O)C1 + Cl (hydrogen chloride) -> C#CC1CCC(Cl)(C#C)CC1C=O + [H][H] (hydrogen); broken C-H in C#CC1CCC(C#C)C(C=O)C1 365.9, Cl-H in Cl (hydrogen chloride) 431.1; formed C-Cl in C#CC1CCC(Cl)(C#C)CC1C=O 298.5, H-H in [H][H] (hydrogen) 435.4; ΔH 797.0 - 733.9 = 63.1 kJ/mol

C#CC1CCC(C(=O)O)C(NC(C)=O)C1 + CCl (chloromethane) -> CC(=O)NC1CC(C)CCC1C(=O)O + C#CCl (chloroacetylene); broken C-C in C#CC1CCC(C(=O)O)C(NC(C)=O)C1 519.0, C-Cl in CCl (chloromethane) 349.7; formed C-C in CC(=O)NC1CC(C)CCC1C(=O)O 368.8, C-Cl in C#CCl (chloroacetylene) 458.6; ΔH 868.7 - 827.4 = 41.3 kJ/mol